Calculated positions (Å), a relaxed molecule. Atoms in no particular order

Positions:
H1 0.144 -2.848 0.033
C2 0.303 -0.116 -0.539
H3 1.557 -1.997 0.722
H4 0.538 -0.222 -2.672
H5 0.181 -2.438 1.754
C6 0.474 -2.107 0.763
H7 1.668 1.003 0.168
H8 0.915 -1.733 -1.830
H9 -0.387 1.656 -1.528
H10 -0.539 0.967 2.123
C11 -0.731 1.938 1.673
H12 -0.344 2.729 2.309
O13 1.658 0.212 -0.389
H14 -1.584 0.927 -0.429
O15 -0.071 2.070 0.420
O16 -0.174 -0.862 0.552
Br17 -1.523 -1.539 -2.256
C18 -0.528 1.167 -0.565
C19 0.252 -0.875 -1.857
H20 -1.808 2.070 1.548

Bonds of each atom but hydrogen, with their lengths:
C2: O13 1.402, O16 1.405, C18 1.529, C19 1.522
C6: H1 1.091, H3 1.089, H5 1.085, O16 1.419
C11: H10 1.087, H12 1.086, O15 1.422, H20 1.092
O13: C2 1.402, H7 0.967
O15: C11 1.422, C18 1.412
O16: C2 1.405, C6 1.419
Br17: C19 1.937
C18: C2 1.529, H9 1.089, H14 1.091, O15 1.412
C19: C2 1.522, H4 1.083, H8 1.085, Br17 1.937

SMILES: COC[C@](O)(CBr)OC

Atoms in the order of the SMILES: C11, O15, C18, C2, O13, C19, Br17, O16, C6